**Tautomers (computed, gas phase, 298.15 K, machine-learned potential, ±1.7 kJ/mol)**

{"tautomer_a": "CCNc1nnsn1", "tautomer_b": "CCN=c1nns[nH]1", "delta_h_a_to_b_kj_per_mol": 116, "delta_g_a_to_b_kj_per_mol": 114, "b_at_equilibrium": "<1"}
{"tautomer_a": "NCC(=S)OCCCO", "tautomer_b": "N=CC(S)OCCCO", "delta_h_a_to_b_kj_per_mol": 44, "delta_g_a_to_b_kj_per_mol": 45, "b_at_equilibrium": "<1"}
{"tautomer_a": "NCC(=S)OCCCO", "tautomer_b": "NC=C(S)OCCCO", "delta_h_a_to_b_kj_per_mol": 30, "delta_g_a_to_b_kj_per_mol": 33, "b_at_equilibrium": "<1"}